# Tautomeric equilibria (computed, isolated molecules, 298.15 K, ±1.9 kJ/mol)

tautomer A: tautomer B; ΔH (A to B) (kJ/mol); ΔG (A to B) (kJ/mol); B at equilibrium (%)
- CCCC(=O)C[N+](=O)[O-]: CCCC(O)=C[N+](=O)[O-]; -3; 3; 22
- CCCC(=O)C[N+](=O)[O-]: CCCC(O)=C=[N+]([O-])O; 191; 190; <1
- CCCC(=O)C[N+](=O)[O-]: CCC=C(O)C[N+](=O)[O-]; 31; 33; <1
- CCCC(=O)C[N+](=O)[O-]: CCCC(=O)C=[N+]([O-])O; 36; 39; <1
- CN(C)CC(=O)CC(C)(C)C: CN(C)C=C(O)CC(C)(C)C; 21; 21; <1
- CN(C)CC(=O)CC(C)(C)C: CN(C)CC(O)=CC(C)(C)C; 30; 31; <1
- CN(C)CC(=O)CC(F)(F)F: CN(C)C=C(O)CC(F)(F)F; 19; 18; <1
- CN(C)CC(=O)CC(F)(F)F: CN(C)CC(O)=CC(F)(F)F; 26; 28; <1